**Computed conformers of C=CC/N=C\CBr (gas phase, atoms numbered as in the SMILES, hydrogens last, ±0.1 kcal/mol)**

conformer: shape | ΔE (kcal/mol)
1: C1-C2-C3-N4 -7°; C2-C3-N4-C5 88°; N4-C5-C6-Br7 103° | 0.00
2: C1-C2-C3-N4 -130°; C2-C3-N4-C5 91°; N4-C5-C6-Br7 95° | 0.33
3: C1-C2-C3-N4 8°; C2-C3-N4-C5 -83°; N4-C5-C6-Br7 129° | 0.34
4: C1-C2-C3-N4 0°; C2-C3-N4-C5 -176°; N4-C5-C6-Br7 107° | 0.94
5: C1-C2-C3-N4 118°; C2-C3-N4-C5 90°; N4-C5-C6-Br7 103° | 1.21